**Bond lengths and angles of N#Cc1c(Cl)cccc1/C=N/[C@@H](N)n1nnc(OCB(O)O)n1 (calculated, isolated molecules, atoms numbered as in the SMILES, hydrogens last)**

bond: length (Å)
N1#C2: 1.158
C2-C3: 1.433
C3:C4: 1.399
C4-Cl5: 1.720
C4:C6: 1.386
C6:C7: 1.392
C7:C8: 1.386
C8:C9: 1.393
C9-C10: 1.474
C10=N11: 1.272
N11-C12: 1.449
C12-N13: 1.428
C12-N14: 1.468
N14:N15: 1.312
N15:N16: 1.314
N16:C17: 1.348
C17-O18: 1.325
O18-C19: 1.442
C19-B20: 1.581
B20-O21: 1.356
B20-O22: 1.355
C17:N23: 1.326
C9:C3: 1.405
N23:N14: 1.331

angle: value (degrees)
N1-C2-C3: 178.6
C2-C3-C4: 120.0
C2-C3-C9: 120.3
C4-C3-C9: 119.7
C3-C4-Cl5: 119.9
C3-C4-C6: 120.6
Cl5-C4-C6: 119.6
C4-C6-C7: 119.4
C6-C7-C8: 120.7
C7-C8-C9: 120.3
C8-C9-C10: 120.9
C8-C9-C3: 119.3
C10-C9-C3: 119.8
C9-C10-N11: 119.9